Calculated tautomeric equilibria (isolated molecules, 298.15 K, ±1.7 to 4 kJ/mol)

tautomer A: tautomer B, ΔH (A to B) (kJ/mol), ΔG (A to B) (kJ/mol)
C=C1NC=C(C(N)=O)C=C1NC=C1CC(O)C1: Cc1ncc(C(N)=O)cc1N=CC1CC(O)C1, -98.0, -96.6
Cc1ncc(C(=N)O)cc1N=CC1CC(O)C1: Cc1ncc(C(N)=O)cc1N=CC1CC(O)C1, -51.3, -49.1
Cc1ncc(C(N)=O)cc1NC=C1CC(O)C1: Cc1ncc(C(N)=O)cc1N=CC1CC(O)C1, -17.2, -13.8
Cc1ncc(C(=N)O)cc1NC=C1CC(O)C1: Cc1ncc(C(N)=O)cc1N=CC1CC(O)C1, -67.5, -64.8
C=c1ncc(=C(N)O)s1: Cc1ncc(C(N)=O)s1, -146.8, -149.3
C=C1NC=C(C(=N)O)S1: Cc1ncc(C(N)=O)s1, -131.5, -133.9
C=C1N=CC(C(=N)O)S1: Cc1ncc(C(N)=O)s1, -133.7, -138.7
C=C1N=C(C(F)F)C(CC2CCCC(NO)CC2)=CN1: Cc1ncc(CC2CCCC(NO)CC2)c(C(F)F)n1, -101.1, -102.9
C=C1N=CC(CC2CCCC(NO)CC2)=C(C(F)F)N1: Cc1ncc(CC2CCCC(NO)CC2)c(C(F)F)n1, -108.9, -109.7
C=C1NC=C(CSC2CCC3CSCC32)C(CN)C1=O: Cc1ncc(CSC2CCC3CSCC32)c(CN)c1O, -124.2, -118.7
C=C1NC=C(CSC2CCC3CSCC32)C(CN)=C1O: Cc1ncc(CSC2CCC3CSCC32)c(CN)c1O, -118.9, -116.5
CC1N=CC(CSC2CCC3CSCC32)=C(CN)C1=O: Cc1ncc(CSC2CCC3CSCC32)c(CN)c1O, -111.8, -105.2
CC1=NC=C(CSC2CCC3CSCC32)C(CN)C1=O: Cc1ncc(CSC2CCC3CSCC32)c(CN)c1O, -97.3, -94.6
C=C1NC=C(F)C=C1N: Cc1ncc(F)cc1N, -105.1, -104.5
CC1=NC=C(F)CC1=N: Cc1ncc(F)cc1N, -111.5, -108.6
C=C1NC=C(F)CC1=N: Cc1ncc(F)cc1N, -141.4, -139.8
C=C1NC=CC(F)=C1C(F)(OCNO)c1cccc(C#N)c1: Cc1nccc(F)c1C(F)(OCNO)c1cccc(C#N)c1, -91.0, -89.4
C=C1NC=CC(N=O)N1: Cc1nccc(NO)n1, -185.6, -184.5
C=C1N=CC=C(NO)N1: Cc1nccc(NO)n1, -118.2, -119.0
Cc1nccc(=NO)[nH]1: Cc1nccc(NO)n1, -3.9, -5.2
CC1=NC(N=O)C=CN1: Cc1nccc(NO)n1, -133.0, -133.3
C=C1NC=CC(OC(F)(F)F)=C1C(F)(F)F: Cc1nccc(OC(F)(F)F)c1C(F)(F)F, -90.0, -89.2